Calculated conformers (isolated molecules, atoms numbered as in the SMILES, hydrogens last, ±0.1 kcal/mol)

Cc1ccc(N(C(=O)O)c2ccncc2)cc1:

| conformer | shape | energy above the lowest (kcal/mol) |
| --- | --- | --- |
| 1 | C4-C5-N6-C7 73°; C5-N6-C7-O8 -176°; N6-C7-O9-H23 -180°; C5-N6-C10-C11 20° | 0.00 |
| 2 | C4-C5-N6-C7 -109°; C5-N6-C7-O8 -175°; N6-C7-O9-H23 -180°; C5-N6-C10-C11 20° | 0.02 |
| 3 | C4-C5-N6-C7 49°; C5-N6-C7-O8 5°; N6-C7-O9-H23 179°; C5-N6-C10-C11 43° | 1.12 |
| 4 | C4-C5-N6-C7 109°; C5-N6-C7-O8 173°; N6-C7-O9-H23 -1°; C5-N6-C10-C11 -25° | 3.52 |

CC(=O)NCCc1cccc(Br)c1:

| conformer | shape | energy above the lowest (kcal/mol) |
| --- | --- | --- |
| 1 | C1-C2-N4-C5 -173°; C2-N4-C5-C6 74°; N4-C5-C6-C7 58°; C5-C6-C7-C8 83° | 0.00 |
| 2 | C1-C2-N4-C5 -177°; C2-N4-C5-C6 78°; N4-C5-C6-C7 60°; C5-C6-C7-C8 86° | 0.08 |
| 3 | C1-C2-N4-C5 173°; C2-N4-C5-C6 -73°; N4-C5-C6-C7 -57°; C5-C6-C7-C8 97° | 0.13 |
| 4 | C1-C2-N4-C5 176°; C2-N4-C5-C6 -75°; N4-C5-C6-C7 -57°; C5-C6-C7-C8 96° | 0.17 |
| 5 | C1-C2-N4-C5 -178°; C2-N4-C5-C6 78°; N4-C5-C6-C7 -175°; C5-C6-C7-C8 81° | 0.75 |

C#CCC[C@@H](C=O)N(C)C:

| conformer | shape | energy above the lowest (kcal/mol) |
| --- | --- | --- |
| 1 | C2-C3-C4-C5 62°; C3-C4-C5-C6 75°; C4-C5-C6-O7 -2°; C4-C5-N8-C9 -51° | 0.00 |
| 2 | C2-C3-C4-C5 -63°; C3-C4-C5-C6 171°; C4-C5-C6-O7 126°; C4-C5-N8-C9 -64° | 1.07 |
| 3 | C2-C3-C4-C5 -56°; C3-C4-C5-C6 174°; C4-C5-C6-O7 -6°; C4-C5-N8-C9 -46° | 1.42 |
| 4 | C2-C3-C4-C5 176°; C3-C4-C5-C6 60°; C4-C5-C6-O7 -100°; C4-C5-N8-C9 54° | 1.62 |
| 5 | C2-C3-C4-C5 -178°; C3-C4-C5-C6 175°; C4-C5-C6-O7 124°; C4-C5-N8-C9 -61° | 1.66 |

COCC/N=C/[C@@H]1CO1:

| conformer | shape | energy above the lowest (kcal/mol) |
| --- | --- | --- |
| 1 | C1-O2-C3-C4 -175°; O2-C3-C4-N5 70°; C3-C4-N5-C6 -108°; N5-C6-C7-C8 -146° | 0.00 |
| 2 | C1-O2-C3-C4 -180°; O2-C3-C4-N5 177°; C3-C4-N5-C6 124°; N5-C6-C7-C8 -147° | 0.78 |
| 3 | C1-O2-C3-C4 103°; O2-C3-C4-N5 -68°; C3-C4-N5-C6 114°; N5-C6-C7-C8 -150° | 1.45 |

CC(=O)NC/C=N/CC=O:

| conformer | shape | energy above the lowest (kcal/mol) |
| --- | --- | --- |
| 1 | C1-C2-N4-C5 180°; C2-N4-C5-C6 -179°; N4-C5-C6-N7 0°; C6-N7-C8-C9 -127°; N7-C8-C9-O10 153° | 0.00 |
| 2 | C1-C2-N4-C5 179°; C2-N4-C5-C6 174°; N4-C5-C6-N7 -1°; C6-N7-C8-C9 -110°; N7-C8-C9-O10 13° | 0.64 |
| 3 | C1-C2-N4-C5 -180°; C2-N4-C5-C6 -175°; N4-C5-C6-N7 0°; C6-N7-C8-C9 89°; N7-C8-C9-O10 -16° | 0.68 |
| 4 | C1-C2-N4-C5 -179°; C2-N4-C5-C6 175°; N4-C5-C6-N7 1°; C6-N7-C8-C9 -70°; N7-C8-C9-O10 17° | 0.71 |

CC(=O)NC/C=N\CC=O:

| conformer | shape | energy above the lowest (kcal/mol) |
| --- | --- | --- |
| 1 | C1-C2-N4-C5 177°; C2-N4-C5-C6 -106°; N4-C5-C6-N7 -113°; C6-N7-C8-C9 70°; N7-C8-C9-O10 -18°; hydrogen bond N4-H···O10 2.25 Å | 0.00 |
| 2 | C1-C2-N4-C5 -172°; C2-N4-C5-C6 98°; N4-C5-C6-N7 113°; C6-N7-C8-C9 -70°; N7-C8-C9-O10 18°; hydrogen bond N4-H···O10 2.24 Å | 0.08 |
| 3 | C1-C2-N4-C5 178°; C2-N4-C5-C6 -80°; N4-C5-C6-N7 116°; C6-N7-C8-C9 70°; N7-C8-C9-O10 -19° | 0.46 |
| 4 | C1-C2-N4-C5 -175°; C2-N4-C5-C6 69°; N4-C5-C6-N7 66°; C6-N7-C8-C9 -99°; N7-C8-C9-O10 125° | 1.38 |
| 5 | C1-C2-N4-C5 170°; C2-N4-C5-C6 -72°; N4-C5-C6-N7 -68°; C6-N7-C8-C9 101°; N7-C8-C9-O10 -119°; hydrogen bond N4-H···O10 2.28 Å | 1.57 |